## Proton affinities (computed, isolated molecules, 298.15 K, ±0.4 kcal/mol)

### CP(C)C=CP

ion formed: atom; proton affinity (kcal/mol)
C[PH+](C)C=CP: P; 227.9
CP(C)C=C[PH3+]: P; 210.3

### CS(=O)C=CP

CS(=O)C=C[PH3+]: P; 214.0
CS(=[OH+])C=CP: O; 213.5

### C[Si](C)(C)C=CP

C[Si](C)(C)C=C[PH3+]: P; 209.6

### FCC=CP

FCC=C[PH3+]: P; 208.2

### Fc1ccc(C=CP)cc1

Fc1ccc(C=C[PH3+])cc1: P; 209.0

### N#CCC=CP

N#CCC=C[PH3+]: P; 200.3
[NH+]#CCC=CP: N; 189.4

### NC(=O)C=CP

NC(=O)C=C[PH3+]: P; 216.2
NC(=[OH+])C=CP: O; 211.3

### O=C(O)CC=CP

O=C(O)CC=C[PH3+]: P; 205.4
OC(=[OH+])CC=CP: O; 198.8